# Conformers of CO[P@@](=O)(O)OCc1ccc(Cl)cc1 (computed, isolated molecules, atoms numbered as in the SMILES, hydrogens last, from a machine-learned potential, ±0.4 kJ/mol)

conformer	shape	energy above the lowest (kJ/mol)
1	C1-O2-P3-O4 55°; O2-P3-O5-H18 -106°; O2-P3-O6-C7 157°; P3-O6-C7-C8 -105°; O6-C7-C8-C9 78°	0.0
2	C1-O2-P3-O4 55°; O2-P3-O5-H18 -131°; O2-P3-O6-C7 160°; P3-O6-C7-C8 68°; O6-C7-C8-C9 76°	0.4
3	C1-O2-P3-O4 -44°; O2-P3-O5-H18 -156°; O2-P3-O6-C7 93°; P3-O6-C7-C8 -67°; O6-C7-C8-C9 100°	0.7
4	C1-O2-P3-O4 -58°; O2-P3-O5-H18 -156°; O2-P3-O6-C7 158°; P3-O6-C7-C8 69°; O6-C7-C8-C9 76°	1.3
5	C1-O2-P3-O4 50°; O2-P3-O5-H18 -106°; O2-P3-O6-C7 171°; P3-O6-C7-C8 -177°; O6-C7-C8-C9 -55°	4.6